# Electron affinities of radicals, computed (gas phase, 298.15 K, ±2 kJ/mol)

radical	anion	electron affinity (kJ/mol)
O=C([N]CO)OCc1ccccc1	O=C([N-]CO)OCc1ccccc1	298.7
[O]CNC(=O)OCc1ccccc1	O=C(NC[O-])OCc1ccccc1	242.6
O=C([N]CS)OCBr	O=C([N-]CS)OCBr	337.6
O=C(NC[S])OCBr	O=C(NC[S-])OCBr	259.9
O=C([N]CS)OCC(F)(F)F	O=C([N-]CS)OCC(F)(F)F	331.1
O=C(NC[S])OCC(F)(F)F	O=C(NC[S-])OCC(F)(F)F	262.4
O=C([N]CS)OCC1CC1	O=C([N-]CS)OCC1CC1	293.5
O=C(NC[S])OCC1CC1	O=C(NC[S-])OCC1CC1	240.9